Geometry (computed, gas phase, Å, at the energy minimum)

29
C12H13NO3
C -2.0131 1.7637 -0.5667
H -1.4143 2.6637 -0.7205
H -1.0128 -0.6583 1.5091
C -2.3691 1.6706 0.8924
C 2.4197 -3.0334 -1.3214
O -3.4984 1.6575 1.3192
C 0.8641 -0.8435 -0.5224
C 1.1029 -3.2213 -0.9135
H -2.9322 1.8566 -1.1400
C 0.3327 -2.1349 -0.5175
H -1.8317 -0.3596 -0.9131
C 0.0347 0.3418 -0.0940
H -1.5635 1.3177 2.8476
H 3.0185 -3.8782 -1.6303
O 0.8266 2.5399 2.2586
N -0.3232 2.6640 1.8762
C 2.1846 -0.6681 -0.9309
C 2.9593 -1.7533 -1.3287
H 0.6753 -4.2140 -0.9048
H 3.9816 -1.5969 -1.6426
C -1.2004 0.5299 -0.9803
H 0.6636 1.2326 -0.1943
H -0.6909 -2.2988 -0.2050
C -0.3800 0.2223 1.3763
O -0.8513 3.7181 1.5548
H -0.8948 0.6246 -2.0220
H 2.6105 0.3271 -0.9350
C -1.1896 1.4266 1.8313
H 0.4911 0.1036 2.0175

Structure: O=C1CC[C@H](c2ccccc2)C[C@H]1[N+](=O)[O-]

17
C6H10O
O 1.5363 -2.1421 -0.5382
H -0.9711 -1.4781 1.0312
H -0.4547 1.5567 -1.8292
H 0.6253 -1.7034 1.7601
H -0.6164 2.2516 0.5573
H 1.0738 1.3287 -0.9996
C 0.0411 0.9747 -1.0523
H 1.0950 0.7196 1.4830
H -1.6820 0.8945 0.2338
C 0.6406 -1.3510 -0.3367
C 0.0614 -1.1154 1.0395
H 0.5905 -0.6940 -2.3582
C 0.0617 0.3775 1.3830
H -0.4174 0.5326 2.3496
C -0.6313 1.1927 0.2978
H -0.9934 -0.8365 -1.5825
C 0.0405 -0.5080 -1.4385

Structure: cyclohexanone (O=C1CCCCC1)

24
C9H14O
H -0.2530 -2.3987 2.6991
C -0.4940 2.1727 -1.8742
O 2.0203 -1.0368 -0.7570
H -0.4429 -2.5790 0.2401
H 1.0496 -1.2345 2.5352
C 0.9336 -1.0263 -0.2219
C -0.0325 0.1415 -0.3440
H -0.2080 3.2074 -1.9821
C 0.2170 1.1482 -2.7190
H 1.4456 1.6282 -0.9600
H -1.5436 2.0122 -1.6708
H -1.8205 -0.8336 1.5833
C 0.4620 -2.1463 0.6767
H -0.9613 -0.2629 -0.7675
H -1.0799 -0.0554 2.9712
H 0.5497 1.0901 1.4980
C 0.1301 -1.5966 2.0682
C -0.8730 -0.4533 1.9770
H -0.3594 0.3074 -3.0768
C 0.4857 1.2216 -1.2477
C -0.3580 0.6559 1.0678
H 1.2323 -2.9134 0.7121
H -1.0869 1.4630 0.9855
H 0.9870 1.4886 -3.3931

Structure: O=C1CCCC[C@H]1C1CC1

30
C13H16O
H 1.9918 1.8257 1.1593
H -0.5178 -0.9875 -0.8572
H -0.6459 0.2687 1.9066
H -2.4565 -1.4472 2.5993
C -0.4855 -2.2635 0.8233
C 2.2477 2.9410 -2.0306
H 1.8549 -1.4925 -0.2280
H 1.4468 -0.3185 -2.4976
H -3.8130 -1.7468 1.5274
C 1.9760 1.8049 0.0769
H -2.8499 -0.1954 -0.1548
C 1.6742 0.6115 -0.5769
O 0.3710 -2.9781 1.2980
H -2.3064 -2.7346 -0.1613
C -0.9986 0.1665 0.8749
H 1.6646 -0.5433 1.2256
C 1.6678 0.6031 -1.9731
H 2.4964 3.8771 -0.1157
H 2.4712 3.8376 -2.5910
H -0.8152 1.1211 0.3810
C 1.9508 1.7554 -2.6959
C -2.7505 -1.5045 1.5482
C 1.3296 -0.6342 0.1914
H 1.9462 1.7278 -3.7765
C -0.1695 -0.9244 0.1817
H -3.0412 0.6273 1.3837
H -2.0616 -3.5752 1.3787
C 2.2615 2.9621 -0.6413
C -2.4865 -0.1629 0.8765
C -1.9526 -2.6211 0.8676

Structure: O=C1CCCC[C@H]1Cc1ccccc1

26
C10H14O2
C -0.3005 0.1794 -0.4327
H 1.4249 -2.2215 3.2760
H 0.9481 0.2269 -2.1925
H -1.1189 0.0516 1.5681
C -1.0632 1.4267 -0.7924
H -1.8603 2.4060 -2.6275
C 0.8188 -1.3599 2.9583
H 1.6341 1.0341 -0.7933
H -0.8785 -0.6812 -0.7949
C 1.8567 -1.1094 -0.7588
C -0.1449 0.0511 1.0801
H -3.0428 0.4783 -0.5054
H -0.5886 2.3502 -0.4826
C -2.5627 1.4116 -0.7627
H 2.8635 -1.0942 -1.1701
H 0.0468 -2.0924 1.1376
C -1.8337 1.4773 -2.0792
C 0.6196 -1.2147 1.4682
H -3.0793 2.2959 -0.4236
C 1.9522 -1.2774 0.7361
H -1.8323 0.5870 -2.6918
O 3.0041 -1.4166 1.3209
H 0.3951 0.9194 1.4668
O 0.3431 -0.6005 3.7662
C 1.0668 0.1544 -1.1111
H 1.3319 -1.9821 -1.1593

Structure: O=C[C@H]1C[C@@H](C2CC2)CCC1=O

23
C8H12O3
H -0.1960 0.8542 2.5414
O -2.2805 -1.3500 -1.2678
C 1.7254 -0.8564 0.2619
H -3.0083 -1.5193 -1.8667
H 0.9126 -1.5516 -1.6060
O 0.6032 2.8578 0.3529
C 0.5425 -1.2009 -0.6412
C 0.1935 0.7878 1.5220
H -1.0807 -0.5705 -2.7717
C -1.4965 -0.2880 -1.7997
H -2.1069 0.6098 -1.9341
H -1.5195 1.3715 0.3762
H -0.0344 -2.0179 -0.2050
H -1.5523 -0.3032 0.9209
H 2.3374 -0.0907 -0.2295
O 1.8211 -0.5586 2.6330
C 0.8757 2.1189 1.2661
C -0.9091 0.4780 0.5146
C -0.3665 0.0086 -0.8335
H 1.6619 2.3810 1.9954
H 0.2176 0.8219 -1.2753
C 1.2943 -0.2698 1.5821
H 2.3653 -1.7127 0.4642

Structure: O=C[C@H]1C[C@H](CO)CCC1=O